Tautomeric equilibria, computed (gas phase, 298.15 K, ±0.4 kcal/mol):

tautomer A: tautomer B; ΔH (A to B) (kcal/mol); ΔG (A to B) (kcal/mol); B at equilibrium (%)
O=CCC=NCCO: OC=CC=NCCO; -4.5; -3.4; >99
O=CCC=NCCO: O=CC=CNCCO; -4.8; -4.4; >99
NC(=O)c1csc(S)n1: N=C(O)c1csc(=S)[nH]1; 12.4; 13.4; <1
NC(=O)c1csc(S)n1: NC(=O)c1csc(=S)[nH]1; -0.2; 0.0; 49
NC(=O)c1csc(S)n1: N=C(O)c1csc(S)n1; 12.5; 13.0; <1
NC(=O)CBCc1ccccc1: NC(O)=CBCc1ccccc1; 8.7; 8.8; <1
NC(=O)CBCc1ccccc1: N=C(O)CBCc1ccccc1; 12.6; 13.3; <1
NCNC(=O)c1cccc([N+](=O)[O-])c1: NCN=C(O)c1cccc([N+](=O)[O-])c1; 10.0; 10.7; <1